# Geometry and vibrations (computed, gas phase, Å, at the energy minimum)

## N#CC[C@H]1COC(=O)[C@H]1C1CC1, C9H11NO2

23
N#CC[C@H]1COC(=O)[C@H]1C1CC1 C9H11NO2
N -1.841 1.279 3.657
C -1.558 1.089 2.553
C -1.164 0.810 1.173
C -0.024 -0.213 1.120
C -0.461 -1.576 1.649
O -1.090 -2.232 0.535
C -0.643 -1.698 -0.630
O -1.012 -2.083 -1.699
C 0.341 -0.576 -0.322
C 0.329 0.517 -1.349
C 1.291 0.451 -2.495
C 1.493 1.470 -1.407
H -0.856 1.742 0.703
H -2.038 0.440 0.632
H 0.829 0.172 1.677
H 0.394 -2.171 1.970
H -1.187 -1.524 2.456
H 1.333 -1.040 -0.311
H -0.646 0.926 -1.578
H 1.964 -0.392 -2.529
H 0.948 0.796 -3.457
H 1.294 2.505 -1.636
H 2.305 1.306 -0.712

Harmonic vibrations (cm^-1): 47, 68, 91, 111, 149, 185, 194, 277, 338, 365, 375, 446, 507, 554, 623, 710, 739, 774, 834, 839, 877, 890, 930, 950, 965, 1006, 1014, 1036, 1056, 1081, 1095, 1136, 1140, 1176, 1201, 1216, 1229, 1236, 1243, 1259, 1299, 1316, 1344, 1397, 1405, 1445, 1477, 1480, 1521, 1532, 1852, 2299, 3022, 3055, 3063, 3098, 3115, 3136, 3143, 3155, 3167, 3232, 3249
Zero-point energy: 118.3 kcal/mol
Entropy at 298.15 K (vibrations below 60 cm^-1 counted as 60): 439.0 J/(mol K)
Rotational constants (GHz): 1.338, 0.717, 0.521

## N#CC[C@H]1COC(=O)[C@@H]1C1CC1, C9H11NO2

23
N#CC[C@H]1COC(=O)[C@@H]1C1CC1 C9H11NO2
N 1.638 -2.933 0.043
C 1.684 -1.873 0.503
C 1.707 -0.513 1.041
C 1.158 0.507 0.047
C 1.955 0.631 -1.247
O 1.046 1.216 -2.189
C -0.239 1.003 -1.795
O -1.174 1.399 -2.422
C -0.239 0.218 -0.490
C -1.382 0.549 0.418
C -2.705 -0.117 0.202
C -1.869 -0.495 1.392
H 2.733 -0.267 1.317
H 1.110 -0.498 1.952
H 1.144 1.479 0.546
H 2.268 -0.348 -1.617
H 2.820 1.284 -1.172
H -0.298 -0.840 -0.778
H -1.412 1.578 0.753
H -2.774 -0.823 -0.612
H -3.594 0.470 0.369
H -1.384 -1.461 1.374
H -2.194 -0.166 2.367

Harmonic vibrations (cm^-1): 46, 67, 84, 120, 138, 204, 221, 248, 322, 366, 382, 412, 510, 563, 627, 668, 711, 780, 828, 858, 870, 890, 909, 932, 977, 1008, 1052, 1058, 1078, 1084, 1110, 1132, 1141, 1165, 1203, 1215, 1228, 1240, 1262, 1266, 1295, 1342, 1365, 1380, 1422, 1450, 1477, 1478, 1521, 1531, 1856, 2297, 3009, 3045, 3054, 3065, 3110, 3131, 3140, 3155, 3159, 3230, 3249
Zero-point energy: 118.3 kcal/mol
Entropy at 298.15 K (vibrations below 60 cm^-1 counted as 60): 439.0 J/(mol K)
Rotational constants (GHz): 1.092, 0.909, 0.594

## N#CC[C@H]1COC(=O)[C@H]1CC(=O)O, C8H9NO4

22
N#CC[C@H]1COC(=O)[C@H]1CC(=O)O C8H9NO4
N 0.938 3.814 -0.978
C 0.422 2.842 -0.625
C -0.181 1.589 -0.175
C 0.841 0.447 -0.194
C 1.992 0.706 0.777
O 1.527 0.241 2.058
C 0.546 -0.673 1.885
O -0.000 -1.224 2.795
C 0.277 -0.846 0.399
C -1.168 -1.217 0.138
C -1.429 -1.505 -1.312
O -0.603 -1.475 -2.189
O -2.720 -1.805 -1.532
H -0.574 1.741 0.833
H -1.023 1.364 -0.828
H 1.200 0.302 -1.209
H 2.879 0.137 0.501
H 2.253 1.755 0.883
H 0.916 -1.668 0.062
H -1.860 -0.440 0.469
H -1.427 -2.100 0.722
H -2.807 -1.985 -2.477

Harmonic vibrations (cm^-1): 34, 42, 75, 86, 123, 146, 188, 232, 246, 334, 368, 376, 474, 509, 526, 566, 624, 644, 663, 712, 737, 835, 875, 893, 919, 949, 985, 1004, 1033, 1094, 1117, 1162, 1179, 1186, 1228, 1236, 1240, 1270, 1297, 1329, 1342, 1373, 1404, 1412, 1443, 1466, 1481, 1532, 1811, 1847, 2299, 3046, 3051, 3069, 3070, 3105, 3109, 3126, 3142, 3768
Zero-point energy: 106.4 kcal/mol
Entropy at 298.15 K (vibrations below 60 cm^-1 counted as 60): 462.4 J/(mol K)
Rotational constants (GHz): 0.925, 0.645, 0.435

## N#CC[C@H]1COC(=O)[C@H]1Cl, C6H6ClNO2

16
N#CC[C@H]1COC(=O)[C@H]1Cl C6H6ClNO2
N 0.713 3.440 -0.674
C 0.109 2.460 -0.781
C -0.613 1.192 -0.884
C 0.230 0.050 -0.333
C 0.600 0.186 1.142
O 0.943 -1.145 1.557
C 0.393 -2.062 0.729
O 0.536 -3.237 0.855
C -0.401 -1.332 -0.353
Cl -2.110 -1.317 0.168
H -1.548 1.274 -0.333
H -0.863 1.015 -1.930
H 1.155 -0.027 -0.911
H 1.460 0.824 1.314
H -0.245 0.535 1.737
H -0.357 -1.855 -1.301

Harmonic vibrations (cm^-1): 60, 85, 105, 186, 203, 215, 286, 364, 411, 495, 516, 644, 692, 704, 794, 867, 878, 943, 952, 1060, 1076, 1114, 1127, 1196, 1227, 1237, 1257, 1287, 1306, 1362, 1386, 1422, 1481, 1526, 1865, 2299, 3050, 3067, 3074, 3125, 3153, 3159
Zero-point energy: 73.3 kcal/mol
Entropy at 298.15 K (vibrations below 60 cm^-1 counted as 60): 403.3 J/(mol K)
Rotational constants (GHz): 2.020, 0.775, 0.617

## N#CC[C@H]1COC(=O)[C@@H]1Cl, C6H6ClNO2

16
N#CC[C@H]1COC(=O)[C@@H]1Cl C6H6ClNO2
N 1.049 -2.854 -0.556
C 0.112 -2.181 -0.481
C -1.030 -1.274 -0.367
C -0.604 0.122 0.073
C 0.133 0.194 1.407
O 0.848 1.440 1.372
C 1.025 1.851 0.092
O 1.583 2.859 -0.203
C 0.407 0.803 -0.829
Cl -0.278 1.493 -2.296
H -1.743 -1.697 0.341
H -1.526 -1.214 -1.336
H -1.494 0.751 0.122
H 0.850 -0.622 1.516
H -0.529 0.217 2.268
H 1.198 0.111 -1.125

Harmonic vibrations (cm^-1): 58, 71, 123, 174, 205, 251, 296, 364, 397, 455, 543, 617, 660, 705, 827, 871, 913, 918, 964, 1052, 1073, 1110, 1146, 1180, 1218, 1259, 1263, 1282, 1344, 1361, 1381, 1428, 1478, 1532, 1876, 2300, 3060, 3065, 3069, 3080, 3115, 3143
Zero-point energy: 73.2 kcal/mol
Entropy at 298.15 K (vibrations below 60 cm^-1 counted as 60): 402.8 J/(mol K)
Rotational constants (GHz): 1.546, 0.935, 0.705

## N#CC[C@H]1COC(=O)[C@H]1F, C6H6FNO2

16
N#CC[C@H]1COC(=O)[C@H]1F C6H6FNO2
N -2.509 2.417 -0.426
C -1.615 1.880 0.073
C -0.497 1.147 0.664
C -0.514 -0.316 0.209
C -0.247 -0.458 -1.290
O 1.186 -0.393 -1.435
C 1.787 -0.703 -0.262
O 2.964 -0.686 -0.090
C 0.697 -1.053 0.750
F 1.061 -0.683 2.015
H 0.435 1.633 0.369
H -0.563 1.205 1.748
H -1.455 -0.782 0.492
H -0.677 0.343 -1.884
H -0.594 -1.418 -1.670
H 0.542 -2.133 0.737

Harmonic vibrations (cm^-1): 60, 89, 131, 182, 210, 274, 346, 366, 499, 502, 543, 621, 703, 752, 837, 882, 928, 969, 1011, 1024, 1090, 1127, 1174, 1204, 1228, 1249, 1275, 1332, 1337, 1382, 1404, 1417, 1480, 1533, 1880, 2301, 3064, 3068, 3073, 3112, 3128, 3145
Zero-point energy: 74.2 kcal/mol
Entropy at 298.15 K (vibrations below 60 cm^-1 counted as 60): 391.8 J/(mol K)
Rotational constants (GHz): 2.473, 0.937, 0.786